# Tautomeric equilibria (calculated, isolated molecules, 298.15 K, machine-learned potential, ±0.4 kcal/mol)

| tautomer A | tautomer B | ΔH (A to B) (kcal/mol) | ΔG (A to B) (kcal/mol) |
| --- | --- | --- | --- |
| CN(C)C=CC=C=O | CN(C)C=CC#CO | 28.9 | 28.1 |
| COC=CC=C=O | COC=CC#CO | 31.8 | 30.4 |
| CP(C)C=CC=C=O | CP(C)C=CC#CO | 32.0 | 30.8 |